# Computed conformers (isolated molecules, atoms numbered as in the SMILES, hydrogens last, ±0.1 kcal/mol)

## Nc1ccc(N2CC2)cc1

| conformer | shape | relative energy (kcal/mol) |
| --- | --- | --- |
| 1 | H11-N1-C2-C3 29°; C4-C5-N6-C7 127° | 0.00 |
| 2 | H11-N1-C2-C3 -154°; C4-C5-N6-C7 146° | 2.57 |

## Nc1ccc(N2C[C@@H]2C2CCC2)cc1

| conformer | shape | relative energy (kcal/mol) |
| --- | --- | --- |
| 1 | H15-N1-C2-C3 28°; C4-C5-N6-C7 54°; C7-C8-C9-C10 -136° | 0.00 |
| 2 | H15-N1-C2-C3 -28°; C4-C5-N6-C7 -129°; C7-C8-C9-C10 97° | 0.75 |
| 3 | H15-N1-C2-C3 -155°; C4-C5-N6-C7 51°; C7-C8-C9-C10 -147° | 1.00 |
| 4 | H15-N1-C2-C3 155°; C4-C5-N6-C7 55°; C7-C8-C9-C10 -29° | 1.51 |

## Nc1ccc(N2C[C@@H]2F)cc1

| conformer | shape | relative energy (kcal/mol) |
| --- | --- | --- |
| 1 | H12-N1-C2-C3 27°; C4-C5-N6-C7 49° | 0.00 |
| 2 | H12-N1-C2-C3 -29°; C4-C5-N6-C7 136° | 2.76 |
| 3 | H12-N1-C2-C3 -156°; C4-C5-N6-C7 -113° | 6.39 |

## Nc1ccc(N2C[C@@H]2N)cc1

| conformer | shape | relative energy (kcal/mol) |
| --- | --- | --- |
| 1 | H12-N1-C2-C3 28°; C4-C5-N6-C7 51°; C7-C8-N9-H19 -34° | 0.00 |
| 2 | H12-N1-C2-C3 -28°; C4-C5-N6-C7 51°; C7-C8-N9-H19 -34° | 0.07 |
| 3 | H12-N1-C2-C3 -156°; C4-C5-N6-C7 158°; C7-C8-N9-H19 -150° | 2.03 |

## Nc1ccc(N2C[C@@H]2S)cc1

| conformer | shape | relative energy (kcal/mol) |
| --- | --- | --- |
| 1 | H12-N1-C2-C3 -156°; C4-C5-N6-C7 -131°; C7-C8-S9-H19 94° | 0.00 |
| 2 | H12-N1-C2-C3 -28°; C4-C5-N6-C7 -131°; C7-C8-S9-H19 -42° | 0.06 |
| 3 | H12-N1-C2-C3 28°; C4-C5-N6-C7 -41°; C7-C8-S9-H19 -32° | 0.87 |
| 4 | H12-N1-C2-C3 28°; C4-C5-N6-C7 -42°; C7-C8-S9-H19 92° | 1.45 |
| 5 | H12-N1-C2-C3 156°; C4-C5-N6-C7 -26°; C7-C8-S9-H19 -39° | 2.48 |

## Nc1ccc(N2C[C@@H]2c2ccncc2)cc1

| conformer | shape | relative energy (kcal/mol) |
| --- | --- | --- |
| 1 | H17-N1-C2-C3 -28°; C4-C5-N6-C7 -131°; C7-C8-C9-C10 -55° | 0.00 |
| 2 | H17-N1-C2-C3 155°; C4-C5-N6-C7 138°; C7-C8-C9-C10 157° | 2.09 |
| 3 | H17-N1-C2-C3 28°; C4-C5-N6-C7 -46°; C7-C8-C9-C10 158° | 2.12 |